## Computed conformers (gas phase, atoms numbered as in the SMILES, hydrogens last, machine-learned potential, ±0.4 kJ/mol)

### FC(F)(F)O[C@@H]1OCCC[C@@H]1Oc1cccn1C[C@H]1NCCCS1

conformer	shape	ΔE (kJ/mol)
1	F1-C2-O5-C6 175°; C2-O5-C6-O7 -94°; C10-C11-O12-C13 79°; C11-O12-C13-C14 1°; C16-N17-C18-C19 81°; O5 on C6 equatorial; O12 on C11 axial; C18 on C19 equatorial	0.0
2	F1-C2-O5-C6 -67°; C2-O5-C6-O7 -97°; C10-C11-O12-C13 163°; C11-O12-C13-C14 -64°; C16-N17-C18-C19 -102°; O5 on C6 equatorial; O12 on C11 axial; C18 on C19 equatorial	0.6
3	F1-C2-O5-C6 -66°; C2-O5-C6-O7 -102°; C10-C11-O12-C13 79°; C11-O12-C13-C14 4°; C16-N17-C18-C19 102°; O5 on C6 axial; O12 on C11 equatorial; C18 on C19 axial	3.2
4	F1-C2-O5-C6 82°; C2-O5-C6-O7 -58°; C10-C11-O12-C13 149°; C11-O12-C13-C14 -20°; C16-N17-C18-C19 98°	4.7

### FC(F)(F)O[C@@H]1OCCC[C@H]1Oc1cccn1C[C@@H]1NCCCS1

conformer	shape	ΔE (kJ/mol)
1	F1-C2-O5-C6 -64°; C2-O5-C6-O7 -91°; C10-C11-O12-C13 -168°; C11-O12-C13-C14 19°; C16-N17-C18-C19 102°	0.0
2	F1-C2-O5-C6 180°; C2-O5-C6-O7 -87°; C10-C11-O12-C13 -143°; C11-O12-C13-C14 -15°; C16-N17-C18-C19 95°	4.3
3	F1-C2-O5-C6 62°; C2-O5-C6-O7 -90°; C10-C11-O12-C13 -174°; C11-O12-C13-C14 32°; C16-N17-C18-C19 -80°	5.6
4	F1-C2-O5-C6 -78°; C2-O5-C6-O7 43°; C10-C11-O12-C13 -81°; C11-O12-C13-C14 -4°; C16-N17-C18-C19 96°; O5 on C6 equatorial; O12 on C11 equatorial; C18 on C19 equatorial	6.6
5	F1-C2-O5-C6 -164°; C2-O5-C6-O7 -69°; C10-C11-O12-C13 -80°; C11-O12-C13-C14 91°; C16-N17-C18-C19 98°	13.8

### FC(F)(F)O[C@@H]1OCCC[C@H]1Oc1cccn1C[C@H]1NCCCS1

conformer	shape	ΔE (kJ/mol)
1	F1-C2-O5-C6 58°; C2-O5-C6-O7 -88°; C10-C11-O12-C13 -72°; C11-O12-C13-C14 -5°; C16-N17-C18-C19 88°; O5 on C6 axial; O12 on C11 axial; C18 on C19 equatorial	0.0
2	F1-C2-O5-C6 -45°; C2-O5-C6-O7 -66°; C10-C11-O12-C13 -178°; C11-O12-C13-C14 60°; C16-N17-C18-C19 105°; O5 on C6 axial; O12 on C11 axial; C18 on C19 equatorial	0.1
3	F1-C2-O5-C6 64°; C2-O5-C6-O7 -81°; C10-C11-O12-C13 -168°; C11-O12-C13-C14 -93°; C16-N17-C18-C19 -73°; O5 on C6 axial; O12 on C11 axial; C18 on C19 equatorial	10.8
4	F1-C2-O5-C6 77°; C2-O5-C6-O7 -69°; C10-C11-O12-C13 -177°; C11-O12-C13-C14 42°; C16-N17-C18-C19 -116°	16.5
5	F1-C2-O5-C6 -38°; C2-O5-C6-O7 -66°; C10-C11-O12-C13 -88°; C11-O12-C13-C14 13°; C16-N17-C18-C19 -78°	30.1

### FC(F)(F)O[C@@H]1OCNC[C@@H]1CCCc1cccc2cncnc12

conformer	shape	ΔE (kJ/mol)
1	F1-C2-O5-C6 -63°; C2-O5-C6-O7 -88°; C10-C11-C12-C13 -36°; C11-C12-C13-C14 -168°; C12-C13-C14-C15 70°; O5 on C6 axial; C12 on C11 equatorial	0.0
2	F1-C2-O5-C6 -56°; C2-O5-C6-O7 -79°; C10-C11-C12-C13 178°; C11-C12-C13-C14 -60°; C12-C13-C14-C15 -57°; O5 on C6 axial; C12 on C11 equatorial	10.9
3	F1-C2-O5-C6 70°; C2-O5-C6-O7 -75°; C10-C11-C12-C13 -75°; C11-C12-C13-C14 61°; C12-C13-C14-C15 168°; O5 on C6 axial; C12 on C11 equatorial	11.2
4	F1-C2-O5-C6 56°; C2-O5-C6-O7 -89°; C10-C11-C12-C13 66°; C11-C12-C13-C14 176°; C12-C13-C14-C15 177°; O5 on C6 axial; C12 on C11 equatorial	11.6
5	F1-C2-O5-C6 -64°; C2-O5-C6-O7 -89°; C10-C11-C12-C13 66°; C11-C12-C13-C14 59°; C12-C13-C14-C15 53°; O5 on C6 axial; C12 on C11 equatorial	11.7

### FC(F)(F)O[C@@H]1SC[C@@H]2CNCC[C@H]2S1

conformer	shape	ΔE (kJ/mol)
1	F1-C2-O5-C6 -60°; C2-O5-C6-S7 -116°; O5 on C6 axial; C10 on C9 equatorial; C13 on C14 equatorial; C8 on C9 equatorial; S15 on C14 equatorial	0.0
2	F1-C2-O5-C6 64°; C2-O5-C6-S7 -137°	14.4
3	F1-C2-O5-C6 59°; C2-O5-C6-S7 -115°	25.9
4	F1-C2-O5-C6 -159°; C2-O5-C6-S7 91°	26.4

### FC(F)(F)O[C@@H]1SC[C@H]2CNCC[C@@H]2S1

conformer	shape	ΔE (kJ/mol)
1	F1-C2-O5-C6 180°; C2-O5-C6-S7 -119°; O5 on C6 equatorial; C10 on C9 equatorial; C13 on C14 equatorial; C8 on C9 equatorial; S15 on C14 equatorial	0.0
2	F1-C2-O5-C6 65°; C2-O5-C6-S7 -136°	1.0
3	F1-C2-O5-C6 -60°; C2-O5-C6-S7 -120°; O5 on C6 equatorial; C10 on C9 equatorial; C13 on C14 equatorial; C8 on C9 equatorial; S15 on C14 equatorial	1.6
4	F1-C2-O5-C6 -56°; C2-O5-C6-S7 -133°	2.7
5	F1-C2-O5-C6 -41°; C2-O5-C6-S7 80°	16.2